Acidities, computed (isolated molecules, 298.15 K, ±0.019 eV)

CC(C)(Br)CCN:

| ion formed | atom | deprotonation enthalpy (eV) |
| --- | --- | --- |
| CC(C)(Br)CC[NH-] | N | 16.740 |

SC1CCCC1:

| ion formed | atom | deprotonation enthalpy (eV) |
| --- | --- | --- |
| [S-]C1CCCC1 | S | 15.304 |